**Isomers (calculated, gas phase, 298.15 K)**

C5H6BrNOS (±0.4 kcal/mol):

isomer,relative enthalpy (kcal/mol)
OCCc1ncc(Br)s1,0.0
COc1csc(CBr)n1,3.9
CCOc1cc(Br)sn1,4.0

C10H12O2S (±0.2 kcal/mol):

isomer,relative enthalpy (kcal/mol)
COC(=O)[C@H]1CC[C@H]1c1cccs1,0.0
COC(=O)[C@H]1CC[C@@H]1c1cccs1,0.0

C5H7NO2S (±0.4 kcal/mol):

isomer,relative enthalpy (kcal/mol)
O=C[C@H]1CC(=O)N(S)C1,21.4
C[S@](=O)c1ccc(O)[nH]1,38.4
O=CN1C[C@H](S)CC1=O,0.0
CS(=O)(=O)c1ccc[nH]1,24.5
O=C1N[C@H]([C@H]2CO2)[C@H]1S,49.8
C#CCN(SC)C(=O)O,48.2

C11H13N7 (±0.3 kcal/mol):

isomer,relative enthalpy (kcal/mol)
C[C@H](C#Cc1nnn[nH]1)[C@@H]1CCCc2n[nH]nc21,0.0
C[C@H](C#Cc1nnn[nH]1)[C@H]1CCCc2n[nH]nc21,0.9

C8H13BrO (±0.2 kcal/mol):

isomer,relative enthalpy (kcal/mol)
OCC[C@H]1CCC=C[C@@H]1Br,1.0
OCC[C@H]1CCC=C[C@H]1Br,0.0

C8H15F (±0.19 kcal/mol):

isomer,relative enthalpy (kcal/mol)
CC(C)(C)C/C=C/CF,0.0
CC(C)(C)C/C=C\CF,1.3

C9H20N2O2 (±0.2 kcal/mol):

isomer,relative enthalpy (kcal/mol)
CN(C)[C@H](CO)C1([C@@H](N)O)CCC1,0.0
CN(C)[C@H](CO)C1([C@H](N)O)CCC1,2.0

C9H6BrNO (±0.5 kcal/mol):

isomer,relative enthalpy (kcal/mol)
O=Cc1ccc2c(Br)c[nH]c2c1,14.8
O=Cc1cccc2cc(Br)[nH]c12,11.2
Brc1coc(-c2ccccc2)n1,22.8
Oc1ccc2ccc(Br)cc2n1,0.0
Brc1nc(-c2ccccc2)co1,26.0